## Computed geometry (isolated molecules, Å, at the energy minimum)

### COC(=O)[C@@H]1[C@@H](CO)CCC[C@H]1S(C)(=O)=O, C10H18O5S

34
C10H18O5S
C -0.1470 2.7689 0.3099
H -1.1529 -2.0242 -2.2287
H -2.1958 -0.1799 2.4694
C -0.0926 -2.1953 -2.0632
C 0.0481 0.2560 0.0037
H 3.8332 0.0181 -2.1789
O 2.1105 0.1943 -1.1468
H 3.8444 -0.7762 -0.5763
C 1.5630 0.2863 0.0648
H 1.6863 2.7237 0.9598
H -2.3043 -2.1298 0.9325
H 0.2207 -3.1027 -2.5750
H -2.4722 1.4942 -0.0656
O 2.1874 0.3635 1.0936
H -0.1197 1.2894 1.8627
H -3.6239 -0.0686 1.4544
C -2.0557 1.3178 0.9322
C -0.4694 -1.0976 0.5250
O -0.5844 -3.6597 0.0231
H -0.5768 3.5355 0.9628
C 3.5414 0.1027 -1.1386
H -2.3901 -1.0433 -0.4476
H 0.5146 -1.3515 -2.3778
S 0.2007 -2.5183 -0.3504
H -0.0626 -1.2590 1.5296
C -1.9926 -1.1542 0.5663
O 1.6209 -2.5374 -0.1463
O 1.2429 2.9711 0.1439
H -2.4240 2.1206 1.5731
H 3.9684 0.9955 -0.6908
C -2.5345 -0.0323 1.4407
H -0.2679 0.3937 -1.0334
H -0.5826 2.9004 -0.6821
C -0.5335 1.3982 0.8541

Rotational constants (GHz): 0.610, 0.474, 0.306

### COC(=O)[C@@H]1[C@H](CO)CCC[C@@H]1S(C)(=O)=O, C10H18O5S

34
C10H18O5S
H -0.9747 -0.7223 4.1151
C 0.5024 0.6666 -0.0563
H -1.2349 1.6186 -2.3881
O 0.0463 1.4038 2.6575
H 2.5475 -1.9280 -0.7730
H -0.2386 -1.3235 -1.8779
S 0.6020 0.0764 2.6617
C 1.0912 -0.3130 0.9681
H -1.5162 -0.9473 2.4214
O 1.7335 -0.2236 3.4934
H 1.2542 -1.3390 -2.7975
C 1.0823 0.3190 -1.4470
C -2.9160 2.0259 -0.2238
O -0.6867 1.1003 -2.9799
O -1.4886 1.9066 -0.3294
C 0.9117 -1.7898 0.6199
H 1.2757 1.0744 -3.4313
H -3.2301 1.7946 0.7898
C -1.0088 0.6881 -0.0206
H 0.8216 1.6744 0.2077
H -0.2957 -2.0537 3.1430
H 1.2776 -3.1115 -1.0356
H 0.8336 2.3071 -2.2493
H 2.1636 -0.1025 1.0245
H -3.4067 1.3470 -0.9172
H 1.4314 -2.3971 1.3627
C -0.6876 -1.0420 3.1154
O -1.7258 -0.2422 0.2538
H -3.1375 3.0581 -0.4681
C 0.8355 -1.1417 -1.8090
C 0.6556 1.2728 -2.5571
H -0.1458 -2.0463 0.6443
C 1.4627 -2.0693 -0.7752
H 2.1658 0.4593 -1.3424

Rotational constants (GHz): 0.696, 0.414, 0.318

### COC(=O)[C@@H]1[C@@H](COC(=O)Oc2ncn[nH]2)CCCCCN1C#N, C14H19N5O5

43
C14H19N5O5
C 1.0222 0.2483 3.2747
H -0.7220 2.7192 1.6193
N -0.0706 2.3368 -1.5699
C 1.2340 -1.1231 2.6389
C -1.2549 -0.3019 0.2150
H 1.5230 -1.7947 3.4494
O 0.6505 -1.0392 -1.6956
C -0.2582 -1.4489 0.4667
C 1.5229 0.8537 -4.3870
C -2.5824 -0.5186 0.9298
O -3.1874 0.3078 1.5594
C 0.8605 1.4623 2.3622
N 2.0314 2.8555 -5.1048
H -0.7477 -2.3236 0.0369
C 0.0454 -1.7936 1.9371
H -5.0520 -1.4171 0.8903
H 1.5427 -0.3198 0.0133
H 1.8882 0.4336 3.9128
O 2.5213 0.1901 -2.0250
H 1.0595 2.3488 2.9675
C 1.4829 -0.2681 -2.3932
C -0.5275 1.6570 1.7579
C -0.3860 1.7337 -0.6252
H 0.9204 2.5905 -3.3522
N 2.2161 0.6215 -5.4680
O 0.9182 -0.0882 -3.6090
H 1.6927 -2.0623 -0.2327
H -4.2515 -1.9130 2.3917
H -1.4988 -0.3477 -0.8483
H -1.3014 1.2812 2.4224
H 0.1599 0.2001 3.9478
H 0.2353 -2.8679 1.9586
C 2.5066 1.8920 -5.8727
C -4.2890 -2.0622 1.3162
O -3.0115 -1.7693 0.7302
H 3.0811 2.1067 -6.7555
C 1.0164 -1.2116 -0.3172
N -0.7458 1.0411 0.4426
H -4.4843 -3.1003 1.0766
H 1.6145 1.4660 1.5706
H -0.8578 -1.6472 2.5371
H 2.1004 -1.0864 1.9750
N 1.3828 2.1587 -4.1438

Rotational constants (GHz): 0.432, 0.137, 0.130

### COC(=O)[C@@H]1[C@@H](Cl)[C@H](OC)CN1C(F)F, C8H12ClF2NO3

27
C8H12ClF2NO3
C -0.2077 0.7178 -0.9546
O -0.8052 0.0611 1.8057
H -0.6442 -1.8951 2.5052
C -0.9514 -0.8995 2.8312
C 3.3206 1.4086 -0.1397
H -0.3013 1.0609 -1.9886
C -1.2720 -1.2916 -0.1743
F 0.5877 -2.6990 -1.7095
H 3.4231 2.3969 -0.5793
O 0.9593 2.5089 0.1690
H 1.2300 -0.9411 -2.4212
C 0.3382 -1.4040 -2.0077
C 1.0052 1.4372 -0.3748
H -2.0846 -1.5365 -0.8629
H -0.3121 -0.5836 3.6494
H 3.2762 1.5000 0.9419
H -1.3841 1.9981 0.3677
Cl -2.8666 1.2249 -1.2934
H 4.1398 0.7652 -0.4374
C -1.4796 1.0700 -0.1824
F -0.6080 -1.4414 -3.0110
H -0.9964 -2.1842 0.3808
N -0.1038 -0.7392 -0.8643
C -1.6885 -0.1369 0.7245
H -2.7203 -0.2235 1.0727
O 2.1333 0.7675 -0.6249
H -1.9877 -0.9415 3.1778

Rotational constants (GHz): 0.511, 0.473, 0.393

### COC(=O)[C@@H]1[C@H](C#N)C[C@@](SC)([P@@](C)CCN)C[C@@H]1Cl, C13H22ClN2O2PS

42
C13H22ClN2O2PS
H -2.0977 0.1279 -1.2008
C -1.1952 -0.4392 -0.9767
C 0.9021 4.0228 1.4793
H 0.6297 -1.5862 0.8343
H -2.7557 -1.8807 0.9851
C -2.0288 -1.6506 1.7591
H 0.3147 4.6584 3.3307
H 0.2626 4.6959 0.8939
H -1.1757 -2.3216 1.6841
Cl -1.2358 -1.1976 -3.5704
O 1.2904 -3.5045 -2.8016
H 0.9604 -5.0836 -0.7790
C -1.7338 2.6772 -0.4494
H -2.0652 2.4290 -1.4564
H -2.4943 -1.7879 2.7327
H 0.9307 1.9721 2.0905
H -0.5507 -4.9762 -1.7014
H 2.0496 0.3285 -1.0515
C 1.7250 -0.6779 -0.7793
H -0.0551 0.5216 -2.5338
H -1.6503 3.7627 -0.3911
N 3.8529 -2.1035 -0.2229
N 1.1799 4.5135 2.8263
C 0.8319 -2.7642 -1.9759
H 1.6257 -1.0857 -2.8921
H -2.4721 2.3334 0.2744
C 2.9267 -1.4601 -0.4795
H 1.4206 -0.0815 1.2663
C -0.4661 0.1710 0.2301
H 1.8497 3.9449 0.9457
C -0.0160 -4.6104 -0.8294
H 1.6481 5.4088 2.7881
C 0.2568 2.6462 1.5597
H -0.5823 -4.7940 0.0765
H -0.6693 2.6977 2.1380
H -1.4976 -1.4574 -0.7404
O 0.1334 -3.1839 -0.9067
C 0.8493 -0.5797 0.4825
S -1.5187 0.0802 1.7175
P -0.0685 1.9765 -0.1265
C 0.9992 -1.2551 -2.0180
C -0.3101 -0.4866 -2.2120

Rotational constants (GHz): 0.386, 0.172, 0.163

### COC(=O)[C@@H]1[C@@H](Cl)CC[C@@H]2C[C@@](O)(C#N)[C@H](Br)[C@@]21SC, C13H17BrClNO3S

37
C13H17BrClNO3S
H 0.9544 1.0857 1.4844
O 0.4772 -2.1166 1.4967
H -2.6674 1.1476 -0.1132
C -1.0128 0.5482 2.0522
H 3.4461 -1.0218 -1.4015
O -2.4765 -0.2162 -2.7740
Br -2.2211 -1.6207 -0.2193
N 0.4128 -1.0051 -4.3036
H -1.8500 1.9875 -2.4768
C -0.6471 1.6595 -0.6794
Cl -0.5904 0.6083 3.7976
C 2.3789 -1.1609 -1.2410
H -0.0492 -1.5988 -1.2623
S 1.7275 0.5136 -1.0627
H -2.7073 -1.1461 -2.6739
H 0.0359 2.4973 -0.5118
H -0.9372 2.6725 1.9016
C 2.7423 -1.9551 2.7980
C -0.6862 -0.7456 -1.0659
H -2.5457 2.0331 2.2095
H 3.6369 -1.5994 3.2945
H 1.9590 -1.6590 -2.1121
H 2.0936 -2.4799 3.4941
H 2.2362 -1.7608 -0.3470
C -0.2603 -0.5466 -3.4817
C -0.9354 1.4833 -2.1714
H -2.3289 2.8654 -0.1360
C 0.2617 0.2757 1.2508
C 0.9248 -1.0131 1.6880
H 2.9960 -2.6197 1.9754
C -1.9146 1.8951 0.1420
O 2.0854 -0.7800 2.3056
C 0.0590 0.3489 -0.2784
C -1.6319 1.8702 1.6396
H -0.1128 1.8534 -2.7753
H -1.7178 -0.2696 1.9614
C -1.1350 -0.0302 -2.4039

Rotational constants (GHz): 0.334, 0.221, 0.190